**Effects of one substituent, calculated (isolated molecules)**

Length of the B-C bond

substituent: molecule; length of the B-C bond (Å)
- chloromethyl: CC(=O)CBCCl; 1.559
- trimethylsilyl: CC(=O)CB[Si](C)(C)C; 1.573
- ethynyl: C#CBCC(C)=O; 1.569
- propargyl: C#CCBCC(C)=O; 1.562
- difluoromethyl: CC(=O)CBC(F)F; 1.559
- H: BCC(C)=O; 1.561
- 2-thienyl: CC(=O)CBc1cccs1; 1.574

Length of the C-Si bond

substituent: molecule; length of the C-Si bond (Å)
- methoxy: CO[SiH2]CC#N; 1.889
- carboxy: N#CC[SiH2]C(=O)O; 1.879
- 4-fluorophenyl: N#CC[SiH2]c1ccc(F)cc1; 1.896
- isopropyl: CC(C)[SiH2]CC#N; 1.897
- H: N#CC[SiH3]; 1.891
- fluoromethyl: N#CC[SiH2]CF; 1.888
- nitro: N#CC[SiH2][N+](=O)[O-]; 1.870